Conformers, computed (gas phase, atoms numbered as in the SMILES, hydrogens last, machine-learned potential, ±0.004 eV)

Cc1cccc(OCC(F)(F)F)c1

conformer: shape, relative energy (eV)
1: C5-C6-O7-C8 -1°; C6-O7-C8-C9 180°; O7-C8-C9-F10 -61°, 0.000
2: C5-C6-O7-C8 180°; C6-O7-C8-C9 -179°; O7-C8-C9-F10 -180°, 0.005
3: C5-C6-O7-C8 -179°; C6-O7-C8-C9 178°; O7-C8-C9-F10 61°, 0.009
4: C5-C6-O7-C8 -12°; C6-O7-C8-C9 97°; O7-C8-C9-F10 179°, 0.047

Cc1cccc(OCCO)c1

1: C5-C6-O7-C8 2°; C6-O7-C8-C9 -179°; O7-C8-C9-O10 63°; C8-C9-O10-H22 -55°, 0.000
2: C5-C6-O7-C8 3°; C6-O7-C8-C9 175°; O7-C8-C9-O10 -62°; C8-C9-O10-H22 53°, 0.000
3: C5-C6-O7-C8 178°; C6-O7-C8-C9 -176°; O7-C8-C9-O10 62°; C8-C9-O10-H22 -54°, 0.002
4: C5-C6-O7-C8 0°; C6-O7-C8-C9 -83°; O7-C8-C9-O10 -60°; C8-C9-O10-H22 54°, 0.065
5: C5-C6-O7-C8 179°; C6-O7-C8-C9 82°; O7-C8-C9-O10 60°; C8-C9-O10-H22 -53°, 0.069

Cc1cccc(OCCl)c1

1: C5-C6-O7-C8 7°; C6-O7-C8-Cl9 -78°, 0.000
2: C5-C6-O7-C8 173°; C6-O7-C8-Cl9 79°, 0.001
3: C5-C6-O7-C8 0°; C6-O7-C8-Cl9 -179°, 0.132
4: C5-C6-O7-C8 -180°; C6-O7-C8-Cl9 179°, 0.136

Cc1cccc(OCF)c1

1: C5-C6-O7-C8 16°; C6-O7-C8-F9 -77°, 0.000
2: C5-C6-O7-C8 162°; C6-O7-C8-F9 79°, 0.001
3: C5-C6-O7-C8 -179°; C6-O7-C8-F9 180°, 0.147